Electron affinities of radicals (calculated, gas phase, 298.15 K, machine-learned potential, ±0.4 kcal/mol)

{"radical": "[C]#CCC=CBr", "anion": "[C-]#CCC=CBr", "electron_affinity_kcal_per_mol": 74.6}
{"radical": "[C]#CCC=CC", "anion": "[C-]#CCC=CC", "electron_affinity_kcal_per_mol": 67.5}